Isomers (computed, gas phase, 298.15 K, machine-learned potential, ±0.018 eV)

**C6H6ClNO4**

| isomer | enthalpy above the lowest of these (eV) |
| --- | --- |
| O=C(O)[C@H]1C(=O)NC(=O)[C@@H]1CCl | 0.000 |
| O=C(O)C[C@H]1C(=O)NC(=O)[C@@H]1Cl | 0.061 |

**C19H21BrO**

| isomer | enthalpy above the lowest of these (eV) |
| --- | --- |
| Br[C@H]1C[C@H]2CCC[C@H]2[C@@H]1OCc1ccc2ccccc2c1 | 0.000 |
| Br[C@H]1C[C@H]2CCC[C@@H]2[C@@H]1OCc1ccc2ccccc2c1 | 0.342 |
| Br[C@H]1C[C@H]2CCC[C@@H]2[C@H]1OCc1ccc2ccccc2c1 | 0.426 |
| Br[C@H]1C[C@@H]2CCC[C@H]2[C@H]1OCc1ccc2ccccc2c1 | 0.454 |